**Bonds broken and formed, computed (gas phase, 298.15 K, bond dissociation enthalpies in kJ/mol, machine-learned potential, ±2 kJ/mol)**

NC(=O)CNS(=O)(=O)CO + OO → O=C(O)CNS(=O)(=O)CO + NO
Broken: C-N in NC(=O)CNS(=O)(=O)CO 432, O-O in OO 210
Formed: C-O in O=C(O)CNS(=O)(=O)CO 456, N-O in NO 266
ΔH = 642 - 722 = -80 kJ/mol